Distorted molecules: computed positions (bohr) and forces (hartree/bohr, ±0.00018); atoms in the order of the SMILES, hydrogens last

COC(Cl)Cl:

Energy above the relaxed shape: 0.0122 hartree

atom x y z Fx Fy Fz
C1 1.220 -1.247 1.515 -0.0104 0.0099 -0.0135
O2 0.560 1.296 0.562 0.0826 -0.0296 0.0992
C3 -0.952 1.543 -1.217 -0.0557 0.0144 -0.0659
Cl4 -4.035 0.317 -0.530 -0.0108 -0.0032 -0.0014
Cl5 0.138 0.125 -4.096 0.0001 -0.0038 -0.0107
H6 2.549 -1.060 3.062 -0.0013 0.0087 -0.0021
H7 2.067 -2.322 -0.021 -0.0007 0.0013 0.0005
H8 -0.499 -2.169 2.163 0.0006 0.0012 -0.0006
H9 -1.181 3.539 -1.592 -0.0044 0.0012 -0.0054

C=C(N)CO/C=C\c1ccc(F)cc1:

Energy above the relaxed shape: 0.0423 hartree

atom x y z Fx Fy Fz
C1 -4.984 5.658 3.084 -0.0324 0.0590 0.0875
C2 -3.737 4.708 1.263 0.0868 -0.0288 -0.0658
N3 -1.420 5.678 0.253 -0.0105 -0.0101 -0.0033
C4 -4.486 2.395 -0.072 -0.0020 0.0072 -0.0586
O5 -2.535 0.546 -0.425 -0.0094 0.0071 0.0151
C6 -1.950 -0.649 1.788 0.0594 -0.0321 -0.0300
C7 0.130 -2.267 1.967 -0.0854 0.0737 -0.0266
C8 1.821 -2.799 -0.010 0.0505 -0.0299 -0.0165
C9 1.766 -2.063 -2.611 -0.0338 0.0088 0.0506
C10 3.624 -2.878 -4.215 -0.0251 0.0229 -0.0163
C11 5.487 -4.387 -3.407 0.0571 -0.0277 -0.0161
F12 7.404 -5.053 -5.121 -0.0268 0.0069 0.0202
C13 5.704 -5.224 -0.965 0.0045 -0.0005 0.0115
C14 3.883 -4.347 0.735 0.0081 -0.0129 -0.0129
H15 -6.618 4.705 3.908 0.0038 0.0061 -0.0073
H16 -4.283 7.439 4.115 -0.0140 -0.0298 -0.0187
H17 -0.643 6.984 1.375 0.0068 0.0026 0.0018
H18 -0.123 4.393 -0.473 -0.0218 0.0135 0.0137
H19 -6.081 1.623 0.749 -0.0303 -0.0230 0.0247
H20 -5.181 2.876 -2.036 0.0153 -0.0027 0.0177
H21 -3.068 -0.240 3.359 -0.0185 0.0064 0.0224
H22 0.260 -2.855 3.809 0.0168 -0.0250 0.0370
H23 0.134 -0.838 -3.033 0.0173 -0.0092 -0.0130
H24 3.545 -2.234 -6.100 0.0039 0.0024 -0.0197
H25 7.291 -6.456 -0.397 -0.0131 0.0099 -0.0036
H26 4.105 -5.077 2.625 -0.0074 0.0054 0.0059

COCN(C)C(=O)CCO:

Energy above the relaxed shape: 0.0082 hartree

atom x y z Fx Fy Fz
C1 -2.035 -1.191 4.596 0.0153 0.0093 0.0017
O2 -0.361 -3.174 4.048 0.0055 -0.0008 0.0013
C3 -0.181 -3.677 1.446 -0.0352 -0.0155 0.0026
N4 1.026 -1.780 0.035 0.0018 0.0185 -0.0127
C5 3.671 -1.376 0.620 -0.0173 0.0530 0.0036
C6 -0.413 -0.073 -1.366 0.0263 -0.0231 0.0070
O7 -2.644 -0.405 -1.698 -0.0247 -0.0011 -0.0005
C8 0.958 2.077 -2.556 -0.0006 0.0184 -0.0075
C9 -0.859 3.780 -4.066 -0.0017 -0.0169 0.0197
O10 -2.747 4.775 -2.454 0.0045 0.0117 -0.0050
H11 -2.077 -0.961 6.608 0.0017 0.0009 0.0098
H12 -3.880 -1.597 3.956 -0.0239 -0.0067 -0.0096
H13 -1.446 0.584 3.733 0.0022 0.0020 -0.0005
H14 0.842 -5.418 1.357 0.0100 -0.0093 -0.0029
H15 -2.086 -3.999 0.615 0.0111 0.0043 0.0057
H16 3.870 0.153 2.073 0.0011 -0.0146 -0.0076
H17 4.484 -3.035 1.302 0.0121 -0.0273 0.0097
H18 4.631 -0.699 -1.035 0.0077 -0.0019 -0.0071
H19 2.444 1.434 -3.807 0.0041 -0.0063 -0.0030
H20 1.898 3.161 -1.085 0.0002 0.0041 0.0022
H21 -1.719 2.645 -5.549 0.0006 0.0013 -0.0043
H22 0.187 5.332 -4.863 0.0011 0.0061 -0.0032
H23 -3.775 3.376 -1.957 -0.0019 -0.0061 0.0007

CC(=O)OCC(=O)NCCl:

Energy above the relaxed shape: 0.0055 hartree

atom x y z Fx Fy Fz
C1 -3.776 1.177 4.439 0.0053 0.0690 -0.0023
C2 -3.362 2.033 1.773 -0.0003 0.0015 0.0007
O3 -4.610 3.549 0.638 0.0002 -0.0001 -0.0004
O4 -1.328 0.863 0.744 -0.0003 -0.0002 0.0002
C5 -0.763 1.599 -1.792 0.0007 0.0005 0.0001
C6 1.426 0.060 -2.795 -0.0007 -0.0001 0.0007
O7 2.326 0.545 -4.844 0.0003 0.0001 -0.0009
N8 2.216 -1.890 -1.305 0.0004 -0.0003 -0.0001
C9 4.403 -3.293 -1.947 -0.0001 -0.0002 0.0003
Cl10 7.226 -2.026 -0.518 0.0000 0.0000 -0.0001
H11 -3.927 -0.707 4.499 -0.0058 -0.0729 0.0023
H12 -5.478 2.048 5.173 0.0005 0.0012 -0.0002
H13 -2.160 1.719 5.588 0.0001 0.0014 0.0000
H14 -0.251 3.589 -1.868 -0.0002 -0.0003 0.0001
H15 -2.397 1.311 -3.005 -0.0003 -0.0001 -0.0003
H16 1.528 -1.982 0.462 -0.0001 0.0001 0.0000
H17 4.684 -3.208 -3.972 -0.0001 0.0000 0.0001
H18 4.256 -5.223 -1.278 0.0001 0.0002 -0.0002

CC(=O)O[C@@H](CCO)c1ccccc1:

Energy above the relaxed shape: 0.0612 hartree

atom x y z Fx Fy Fz
C1 -3.145 1.583 -5.909 0.1329 0.0065 0.0265
C2 -3.112 0.411 -3.329 -0.0257 -0.0701 0.0229
O3 -4.929 -0.835 -2.464 0.0318 0.0404 -0.0195
O4 -0.835 0.319 -2.163 -0.0101 0.0420 -0.0574
C5 -0.557 -0.758 0.193 -0.0234 0.0269 0.0529
C6 0.506 -3.282 -0.115 -0.0086 -0.0425 0.0363
C7 -1.256 -5.130 -1.505 0.0253 0.0045 0.0278
O8 -3.564 -5.376 -0.219 0.0833 -0.1151 0.0316
C9 1.046 1.045 1.856 0.0062 -0.0133 -0.0464
C10 0.379 1.633 4.340 -0.0482 -0.0337 -0.0191
C11 1.824 3.128 5.731 0.0641 0.0388 0.0149
C12 4.114 4.183 4.653 -0.0273 -0.0046 0.0434
C13 4.739 3.723 2.221 -0.0300 -0.0332 -0.0269
C14 3.196 2.053 0.695 0.0100 0.0207 0.0428
H15 -2.371 3.519 -5.637 -0.0133 -0.0082 -0.0094
H16 -1.623 0.623 -7.253 -0.0325 0.0152 0.0326
H17 -4.832 1.429 -6.665 -0.0824 -0.0006 -0.0355
H18 -2.451 -0.834 1.088 0.0096 -0.0055 -0.0037
H19 0.774 -4.042 1.856 0.0012 0.0046 -0.0183
H20 2.291 -3.266 -1.034 0.0189 0.0040 -0.0084
H21 -0.317 -6.925 -1.403 0.0015 -0.0111 -0.0038
H22 -1.261 -4.534 -3.446 -0.0168 0.0000 -0.0133
H23 -4.449 -4.122 -0.728 -0.0924 0.1190 -0.0434
H24 -1.411 0.879 5.135 0.0150 0.0027 -0.0079
H25 1.452 3.476 7.699 -0.0040 0.0027 0.0023
H26 5.332 5.260 5.927 -0.0040 -0.0004 -0.0088
H27 6.373 4.511 1.454 0.0249 0.0110 -0.0125
H28 3.807 1.591 -1.201 -0.0059 -0.0005 0.0004

CO/N=C/C=C/c1ccc([N+](=O)[O-])cc1:

Energy above the relaxed shape: 0.1926 hartree

atom x y z Fx Fy Fz
C1 -10.236 -4.392 -1.480 -0.0697 0.0997 -0.1407
O2 -8.901 -1.940 -1.505 -0.0188 -0.0568 0.0226
N3 -6.319 -2.620 -1.233 -0.0688 -0.0876 -0.0265
C4 -5.257 -0.657 -0.971 0.1603 0.1254 0.0306
C5 -2.307 -0.520 -0.743 -0.0326 -0.0749 0.0179
C6 -0.669 1.284 -0.111 -0.2109 0.0966 -0.0260
C7 1.749 1.504 0.255 0.1160 0.0366 0.0215
C8 3.031 3.806 0.732 0.0276 0.0097 0.0004
C9 5.652 4.110 1.153 -0.1127 -0.1887 -0.0190
C10 6.944 1.738 1.239 -0.0305 0.0381 -0.0058
N11 9.480 1.999 1.718 0.1519 -0.0973 0.0054
O12 10.758 3.911 2.150 -0.0481 -0.0162 -0.0075
O13 10.914 -0.367 1.577 -0.0638 0.0870 0.0055
C14 5.780 -0.584 0.820 -0.0250 -0.0212 -0.0092
C15 3.092 -0.610 0.183 0.0864 -0.0912 0.0333
H16 -9.835 -5.226 -3.352 0.0080 -0.0033 0.0094
H17 -9.928 -5.673 -0.193 0.0194 -0.0539 0.0844
H18 -12.380 -3.842 -1.931 0.0445 -0.0113 0.0284
H19 -6.024 1.123 -0.597 -0.0279 0.0251 -0.0046
H20 -1.715 -2.498 -0.482 0.0066 0.0048 -0.0143
H21 -1.830 3.278 0.000 0.0302 -0.0408 -0.0034
H22 1.982 5.490 0.710 -0.0180 0.0191 -0.0020
H23 6.408 5.702 1.191 0.0703 0.1375 0.0109
H24 6.873 -2.404 0.982 -0.0130 0.0282 -0.0026
H25 2.132 -2.560 0.184 0.0186 0.0352 -0.0088

C#C/C=C/C=C\C=C\C=C:

Energy above the relaxed shape: 0.0111 hartree

atom x y z Fx Fy Fz
C1 6.524 -7.163 2.435 -0.0072 0.0102 -0.0067
C2 5.694 -5.673 0.896 0.0116 -0.0113 0.0085
C3 4.931 -3.989 -1.043 -0.0177 -0.0066 0.0295
C4 2.974 -2.410 -0.751 -0.0237 0.0250 0.0191
C5 2.131 -0.670 -2.707 -0.0291 0.0046 0.0171
C6 0.111 0.996 -2.530 0.0494 -0.0437 0.0256
C7 -1.315 1.424 -0.295 -0.0261 0.0111 0.0042
C8 -3.240 3.117 -0.256 -0.0017 0.0080 -0.0058
C9 -4.863 3.625 1.901 0.0346 -0.0375 0.0147
C10 -6.699 5.279 1.947 -0.0207 0.0252 -0.0104
H11 7.153 -8.388 3.892 0.0006 -0.0012 -0.0003
H12 5.842 -4.131 -2.772 0.0178 -0.0006 -0.0304
H13 1.960 -2.285 1.117 0.0148 -0.0057 -0.0219
H14 3.048 -0.855 -4.476 0.0089 0.0014 -0.0159
H15 -0.245 2.079 -4.118 -0.0114 0.0217 -0.0285
H16 -1.062 0.338 1.405 0.0070 -0.0043 0.0016
H17 -3.616 4.234 -1.959 0.0011 -0.0035 0.0044
H18 -4.443 2.485 3.611 -0.0042 0.0081 -0.0115
H19 -7.874 5.642 3.531 -0.0047 -0.0022 0.0138
H20 -7.120 6.440 0.333 0.0006 0.0015 -0.0071

N#CC[C@@H](CN)CC1CCC1:

Energy above the relaxed shape: 0.0227 hartree

atom x y z Fx Fy Fz
N1 4.006 5.816 0.648 -0.0294 -0.0737 0.0351
C2 3.262 3.870 1.554 0.0475 0.1071 -0.0511
C3 2.324 1.597 2.559 -0.0001 -0.0460 -0.0088
C4 -0.413 1.148 1.715 -0.0090 -0.0248 0.0222
C5 -2.124 3.266 2.709 0.0183 -0.0128 -0.0111
N6 -1.775 3.739 5.376 -0.0809 -0.0557 -0.0091
C7 -0.746 0.704 -1.091 0.0280 0.0049 -0.0090
C8 0.696 -1.620 -2.158 -0.0153 0.0240 0.0249
C9 -0.144 -4.224 -1.123 -0.0083 0.0010 -0.0335
C10 0.257 -5.201 -3.923 0.0195 -0.0209 0.0189
C11 0.057 -2.521 -4.805 0.0222 0.0219 -0.0225
H12 2.477 1.655 4.579 -0.0032 -0.0007 0.0119
H13 3.553 -0.019 1.923 -0.0105 0.0158 0.0052
H14 -0.989 -0.632 2.667 0.0022 0.0087 -0.0002
H15 -4.021 2.705 2.306 -0.0148 -0.0025 0.0023
H16 -1.733 4.872 1.537 0.0010 0.0166 -0.0068
H17 -3.438 4.410 6.087 0.0143 -0.0003 0.0013
H18 -0.448 4.847 5.712 0.0608 0.0567 0.0163
H19 -0.104 2.439 -2.026 -0.0007 -0.0022 -0.0058
H20 -2.716 0.505 -1.515 -0.0139 -0.0027 -0.0017
H21 2.723 -1.315 -1.947 0.0008 -0.0039 0.0000
H22 -2.176 -4.275 -0.686 0.0061 0.0037 0.0001
H23 0.889 -5.070 0.364 0.0114 -0.0092 0.0147
H24 -1.071 -6.565 -4.604 -0.0089 -0.0070 -0.0053
H25 2.179 -5.984 -4.233 -0.0106 0.0057 0.0052
H26 -1.819 -2.011 -5.299 -0.0208 0.0038 -0.0031
H27 1.284 -1.841 -6.369 -0.0058 -0.0074 0.0101